**Computed conformers of O=CN1CCC(C(F)(F)F)CC1 (gas phase, atoms numbered as in the SMILES, hydrogens last, from a machine-learned potential, ±0.004 eV)**

{"conformer": "1", "shape": "O1-C2-N3-C4 -2°; C5-C6-C7-F8 -62°", "relative_energy_ev": 0.000}
{"conformer": "2", "shape": "O1-C2-N3-C4 -3°; C5-C6-C7-F8 -57°", "relative_energy_ev": 0.083}
{"conformer": "3", "shape": "O1-C2-N3-C4 3°; C5-C6-C7-F8 174°", "relative_energy_ev": 0.200}
{"conformer": "4", "shape": "O1-C2-N3-C4 -2°; C5-C6-C7-F8 -58°", "relative_energy_ev": 0.222}